# Calculated isomers (isolated molecules, 298.15 K, machine-learned potential, ±0.9 kJ/mol)

## C6H12NO2P

| isomer | relative enthalpy (kJ/mol) |
| --- | --- |
| CP(C)/C=C\OCC(N)=O | 4.2 |
| CP(C)/C=C/OCC(N)=O | 0.0 |

## C12H20FN5O3

| isomer | relative enthalpy (kJ/mol) |
| --- | --- |
| C[C@@]12COC[C@@H]1C[C@H](OCc1nnnn1CO)[C@H](F)CN2 | 13.0 |
| C[C@@]12COC[C@@H]1C[C@@H](OCc1nnnn1CO)[C@H](F)CN2 | 5.0 |
| C[C@@]12COC[C@@H]1C[C@H](OCc1nnnn1CO)[C@@H](F)CN2 | 4.8 |
| C[C@@]12COC[C@@H]1C[C@@H](OCc1nnnn1CO)[C@@H](F)CN2 | 0.0 |

## C6H10N2O3

| isomer | relative enthalpy (kJ/mol) |
| --- | --- |
| CC(=O)NCC(=O)/C=C(\N)O | 20.5 |
| CC(=O)NCC(=O)/C=C(/N)O | 0.0 |

## C8H19NO2Si

| isomer | relative enthalpy (kJ/mol) |
| --- | --- |
| COC/N=C(/C[Si](C)(C)C)OC | 19.9 |
| COC/N=C(\C[Si](C)(C)C)OC | 0.0 |

## C9H12F3NO

| isomer | relative enthalpy (kJ/mol) |
| --- | --- |
| C=C[C@@H](N/C=C/C1CC1)OC(F)(F)F | 4.8 |
| C=C[C@@H](N/C=C\C1CC1)OC(F)(F)F | 0.0 |

## C7H9NO

| isomer | relative enthalpy (kJ/mol) |
| --- | --- |
| C=CCO/C=C/CC#N | 0.2 |
| C=CCO/C=C\CC#N | 0.0 |

## C3H6FNO

| isomer | relative enthalpy (kJ/mol) |
| --- | --- |
| C/C(CF)=N/O | 0.5 |
| C/C(CF)=N\O | 0.0 |

## C11H13NO

| isomer | relative enthalpy (kJ/mol) |
| --- | --- |
| Cc1ccc([C@@H]2N[C@@H]2[C@H]2CO2)cc1 | 14.5 |
| Cc1ccc([C@@H]2N[C@@H]2[C@@H]2CO2)cc1 | 7.8 |
| Cc1ccc([C@@H]2N[C@H]2[C@@H]2CO2)cc1 | 2.9 |
| Cc1ccc([C@@H]2N[C@H]2[C@H]2CO2)cc1 | 0.0 |